# Geometry and vibrations of C=C[C@@]1(CC(=O)c2cnno2)CC[C@H]2CCC[C@H]2O1, C14H18N2O3 (computed, gas phase, Å, at the energy minimum)

37
C14H18N2O3
H -0.96 0.54 1.35
H 1.75 -0.44 -2.00
C 0.04 -2.11 0.92
H -0.78 -2.01 1.64
C 1.32 -1.54 1.51
C -2.28 1.74 -2.86
H 2.10 -1.54 0.75
H 2.90 0.66 1.20
H 0.55 -0.15 2.95
N -2.49 2.86 -1.02
C 0.56 2.04 0.89
C -0.30 -1.34 -0.38
H -2.17 -2.39 -0.68
H -0.25 2.76 0.95
C 1.04 -0.11 1.98
H 1.67 -2.16 2.34
H -2.18 1.61 -3.92
H -2.31 -0.88 0.24
C 0.08 0.59 1.00
O -2.43 1.48 -0.70
C 2.25 0.82 2.07
H 2.33 3.00 1.77
C -1.83 -1.35 -0.61
H 1.13 2.45 2.94
H 1.03 2.15 -0.09
H 0.13 -3.17 0.68
O 0.16 0.01 -0.30
O -2.35 -1.23 -2.94
C 1.61 2.21 1.99
N -2.39 2.98 -2.27
H 2.84 0.66 2.97
C -2.30 0.83 -1.86
H 1.85 -1.97 -3.05
C -2.19 -0.65 -1.88
C 1.39 -1.43 -2.24
C 0.40 -1.98 -1.54
H 0.04 -2.97 -1.80

Harmonic vibrations (cm^-1): 26, 36, 50, 73, 88, 96, 135, 153, 175, 198, 232, 239, 269, 310, 352, 371, 392, 434, 457, 485, 493, 523, 548, 608, 625, 637, 656, 672, 688, 697, 728, 797, 814, 855, 862, 897, 906, 919, 932, 939, 954, 969, 977, 989, 1012, 1016, 1023, 1034, 1053, 1070, 1083, 1095, 1107, 1111, 1122, 1152, 1176, 1199, 1208, 1224, 1234, 1256, 1284, 1304, 1308, 1320, 1326, 1326, 1341, 1346, 1356, 1358, 1359, 1372, 1391, 1402, 1415, 1446, 1474, 1489, 1494, 1498, 1501, 1513, 1604, 1692, 1751, 3010, 3026, 3031, 3034, 3043, 3046, 3058, 3062, 3090, 3095, 3100, 3106, 3122, 3124, 3153, 3165, 3255, 3309
Zero-point energy: 192.9 kcal/mol
Entropy at 298.15 K (vibrations below 60 cm^-1 counted as 60): 546.9 J/(mol K)
Rotational constants (GHz): 0.550, 0.350, 0.252